## Computed tautomeric equilibria (isolated molecules, 298.15 K, ±1.7 kJ/mol)

tautomer A: tautomer B, ΔH (A to B) (kJ/mol), ΔG (A to B) (kJ/mol), B at equilibrium (%)
- C=C(O)OCCCC#N: CC(=O)OCCCC#N, -109, -111, >99
- c1[nH]nc2c1CCN2: c1n[nH]c2c1CCN2, 16, 16, <1
- C1=C2CCN=C2NN1: c1n[nH]c2c1CCN2, -59, -58, >99
- C1=NN=C2NCCC12: c1n[nH]c2c1CCN2, -46, -47, >99
- C1=NNC2=NCCC12: c1n[nH]c2c1CCN2, -29, -30, >99
- C=C(O)C1CCC(C)C1: CC(=O)C1CCC(C)C1, -50, -52, >99
- CC(O)=C1CCC(C)C1: CC(=O)C1CCC(C)C1, -37, -38, >99
- CCCC(C)N=C(C)O: CCCC(C)NC(C)=O, -52, -53, >99
- C=C(O)NC(C)CCC: CCCC(C)NC(C)=O, -105, -109, >99
- N=C(O)c1cscc1N: NC(=O)c1cscc1N, -57, -58, >99
- COC=C(O)OCCl: COCC(=O)OCCl, -92, -91, >99